## Vibrations of C1CN[C@@H]2COCCN[C@]23CCC[C@H]3C1, C12H22N2O, calculated (isolated molecules, harmonic)

Vibrational wavenumbers, cm⁻¹: 99, 117, 137, 171, 199, 212, 244, 274, 278, 310, 345, 352, 362, 424, 430, 466, 514, 523, 557, 580, 625, 651, 705, 761, 767, 802, 825, 857, 866, 891, 913, 927, 936, 976, 979, 1000, 1006, 1019, 1034, 1046, 1084, 1100, 1112, 1126, 1147, 1164, 1172, 1182, 1185, 1202, 1210, 1241, 1254, 1254, 1279, 1285, 1295, 1312, 1314, 1323, 1333, 1340, 1352, 1362, 1373, 1384, 1394, 1398, 1401, 1411, 1430, 1436, 1478, 1483, 1486, 1487, 1496, 1501, 1505, 1509, 1512, 1513, 1524, 2928, 2938, 2973, 3006, 3011, 3025, 3034, 3035, 3050, 3052, 3059, 3065, 3071, 3075, 3076, 3080, 3082, 3095, 3114, 3138, 3516, 3520
Zero-point energy: 213.7 kcal/mol
Entropy at 298.15 K (vibrations below 60 cm^-1 counted as 60): 454.8 J/(mol K)
Rotational constants (GHz): 0.825, 0.611, 0.448